Computed conformers (isolated molecules, atoms numbered as in the SMILES, hydrogens last, machine-learned potential, ±0.004 eV)

**COOCC(C)=O**

conformer: shape, relative energy (eV)
1: C1-O2-O3-C4 110°; O2-O3-C4-C5 67°; O3-C4-C5-C6 20°, 0.000
2: C1-O2-O3-C4 -170°; O2-O3-C4-C5 72°; O3-C4-C5-C6 19°, 0.007
3: C1-O2-O3-C4 135°; O2-O3-C4-C5 -71°; O3-C4-C5-C6 171°, 0.039
4: C1-O2-O3-C4 110°; O2-O3-C4-C5 174°; O3-C4-C5-C6 -24°, 0.088

**COOCC=O**

1: C1-O2-O3-C4 169°; O2-O3-C4-C5 -67°; O3-C4-C5-O6 166°, 0.000
2: C1-O2-O3-C4 112°; O2-O3-C4-C5 63°; O3-C4-C5-O6 -165°, 0.011
3: C1-O2-O3-C4 -135°; O2-O3-C4-C5 -64°; O3-C4-C5-O6 166°, 0.016
4: C1-O2-O3-C4 135°; O2-O3-C4-C5 -73°; O3-C4-C5-O6 -2°, 0.021

**COOCCO**

1: C1-O2-O3-C4 123°; O2-O3-C4-C5 68°; O3-C4-C5-O6 58°; C4-C5-O6-H14 -52°, 0.000
2: C1-O2-O3-C4 174°; O2-O3-C4-C5 68°; O3-C4-C5-O6 -78°; C4-C5-O6-H14 51°; hydrogen bond O6-H···O2 2.08 Å, 0.008
3: C1-O2-O3-C4 139°; O2-O3-C4-C5 -74°; O3-C4-C5-O6 -58°; C4-C5-O6-H14 46°, 0.017
4: C1-O2-O3-C4 -122°; O2-O3-C4-C5 -171°; O3-C4-C5-O6 65°; C4-C5-O6-H14 -53°, 0.040
5: C1-O2-O3-C4 135°; O2-O3-C4-C5 -69°; O3-C4-C5-O6 -64°; C4-C5-O6-H14 175°, 0.095

**COOCCc1ccccc1**

1: C1-O2-O3-C4 132°; O2-O3-C4-C5 -71°; O3-C4-C5-C6 -179°; C4-C5-C6-C7 -87°, 0.000
2: C1-O2-O3-C4 -127°; O2-O3-C4-C5 -69°; O3-C4-C5-C6 -179°; C4-C5-C6-C7 -91°, 0.002
3: C1-O2-O3-C4 121°; O2-O3-C4-C5 66°; O3-C4-C5-C6 61°; C4-C5-C6-C7 -79°, 0.002
4: C1-O2-O3-C4 -110°; O2-O3-C4-C5 175°; O3-C4-C5-C6 -70°; C4-C5-C6-C7 -94°, 0.013
5: C1-O2-O3-C4 134°; O2-O3-C4-C5 178°; O3-C4-C5-C6 -179°; C4-C5-C6-C7 85°, 0.018

**COOCF**

1: C1-O2-O3-C4 -115°; O2-O3-C4-F5 76°, 0.000
2: C1-O2-O3-C4 128°; O2-O3-C4-F5 75°, 0.059
3: C1-O2-O3-C4 123°; O2-O3-C4-F5 179°, 0.262

**COOCN**

1: C1-O2-O3-C4 -122°; O2-O3-C4-N5 -67°; O3-C4-N5-H11 64°, 0.000
2: C1-O2-O3-C4 142°; O2-O3-C4-N5 -70°; O3-C4-N5-H11 65°, 0.002
3: C1-O2-O3-C4 -120°; O2-O3-C4-N5 -179°; O3-C4-N5-H11 -61°, 0.057
4: C1-O2-O3-C4 119°; O2-O3-C4-N5 -70°; O3-C4-N5-H11 131°, 0.125
5: C1-O2-O3-C4 -122°; O2-O3-C4-N5 -70°; O3-C4-N5-H11 88°, 0.199